Computed conformers (gas phase, atoms numbered as in the SMILES, hydrogens last, ±0.4 kJ/mol)

CSc1cccc(CC(C)(C)C)c1

{"conformer": "1", "shape": "C1-S2-C3-C4 3°; C6-C7-C8-C9 -92°; C7-C8-C9-C10 177°", "delta_e_kj_per_mol": 0.00}
{"conformer": "2", "shape": "C1-S2-C3-C4 122°; C6-C7-C8-C9 -92°; C7-C8-C9-C10 61°", "delta_e_kj_per_mol": 3.20}
{"conformer": "3", "shape": "C1-S2-C3-C4 -60°; C6-C7-C8-C9 -90°; C7-C8-C9-C10 -61°", "delta_e_kj_per_mol": 3.84}
{"conformer": "4", "shape": "C1-S2-C3-C4 -93°; C6-C7-C8-C9 92°; C7-C8-C9-C10 62°", "delta_e_kj_per_mol": 3.89}
{"conformer": "5", "shape": "C1-S2-C3-C4 -126°; C6-C7-C8-C9 -89°; C7-C8-C9-C10 61°", "delta_e_kj_per_mol": 3.94}

CSc1cccc(CCC(=O)O)c1

{"conformer": "1", "shape": "C1-S2-C3-C4 177°; C6-C7-C8-C9 -84°; C7-C8-C9-C10 -71°; C8-C9-C10-O11 -25°; C9-C10-O12-H24 178°", "delta_e_kj_per_mol": 0.00}
{"conformer": "2", "shape": "C1-S2-C3-C4 0°; C6-C7-C8-C9 -84°; C7-C8-C9-C10 -73°; C8-C9-C10-O11 -24°; C9-C10-O12-H24 178°", "delta_e_kj_per_mol": 2.76}
{"conformer": "3", "shape": "C1-S2-C3-C4 -57°; C6-C7-C8-C9 -95°; C7-C8-C9-C10 72°; C8-C9-C10-O11 23°; C9-C10-O12-H24 -178°", "delta_e_kj_per_mol": 6.13}
{"conformer": "4", "shape": "C1-S2-C3-C4 -132°; C6-C7-C8-C9 -95°; C7-C8-C9-C10 71°; C8-C9-C10-O11 24°; C9-C10-O12-H24 -178°", "delta_e_kj_per_mol": 6.56}